Bond dissociation enthalpies of Fc1snnc1Cl (computed, isolated molecules, 298.15 K, from a machine-learned potential, ±1.8 kJ/mol):

bond: radicals formed, bond dissociation enthalpy (kJ/mol)
- C-F: [F] + Clc1[c]snn1, 508.9
- C-Cl: Fc1[c]nns1 + [Cl], 407.3